Calculated enthalpies of homolysis (isolated molecules, 298.15 K, from a machine-learned potential, ±1.8 kJ/mol)

**CCC(O)CBr**

bond: radicals formed, enthalpy of homolysis (kJ/mol)
O-H: CCC([O])CBr + [H] (hydrogen atom), 451
C-H: [CH2]CC(O)CBr + [H] (hydrogen atom), 426
C-H: CCC(O)[CH]Br + [H] (hydrogen atom), 421
C-H: C[CH]C(O)CBr + [H] (hydrogen atom), 418
C-O: CC[CH]CBr + [OH] (hydroxyl radical), 392
C-C: [CH3] (methyl radical) + [CH2]C(O)CBr, 379
C-H: CC[C](O)CBr + [H] (hydrogen atom), 374
C-C: CC[CH]O + [CH2]Br, 370
C-C: [CH2]C (ethyl radical) + O[CH]CBr, 349
C-Br: [CH2]C(O)CC + [Br] (bromine atom), 305

**C=C(C1CCC1)C1CC1**

C-H: [CH]=C(C1CCC1)C1CC1 + [H] (hydrogen atom), 468
C-H: C=C(C1[CH]C1)C1CCC1 + [H] (hydrogen atom), 455
C-C: C=[C]C1CCC1 + [CH]1CC1, 449
C-H: C=C(C1[CH]CC1)C1CC1 + [H] (hydrogen atom), 421
C-H: C=C(C1C[CH]C1)C1CC1 + [H] (hydrogen atom), 421
C-C: C=[C]C1CC1 + [CH]1CCC1, 412
C-H: C=C([C]1CC1)C1CCC1 + [H] (hydrogen atom), 402
C-H: C=C([C]1CCC1)C1CC1 + [H] (hydrogen atom), 358

**C#CC=C=O**

C-C: [C]#C + [CH]=C=O, 538
C-H: [C]#CC=C=O + [H] (hydrogen atom), 519
C-H: C#C[C]=C=O + [H] (hydrogen atom), 392